**Calculated conformers (isolated molecules, atoms numbered as in the SMILES, hydrogens last, ±0.004 eV)**

CN[C@H]1CCC[C@H](OC(F)(F)F)[C@@H](CN)C1:

| conformer | shape | energy above the lowest (eV) |
| --- | --- | --- |
| 1 | C1-N2-C3-C4 155°; C6-C7-O8-C9 102°; C7-O8-C9-F10 -55°; C7-C13-C14-N15 66°; C13-C14-N15-H32 -159° | 0.000 |
| 2 | C1-N2-C3-C4 79°; C6-C7-O8-C9 106°; C7-O8-C9-F10 -179°; C7-C13-C14-N15 -172°; C13-C14-N15-H32 -59° | 0.072 |
| 3 | C1-N2-C3-C4 78°; C6-C7-O8-C9 102°; C7-O8-C9-F10 -178°; C7-C13-C14-N15 -85°; C13-C14-N15-H32 -173°; hydrogen bond N15-H···O8 2.23 Å | 0.081 |
| 4 | C1-N2-C3-C4 56°; C6-C7-O8-C9 100°; C7-O8-C9-F10 -57°; C7-C13-C14-N15 -168°; C13-C14-N15-H32 -171° | 0.108 |
| 5 | C1-N2-C3-C4 162°; C6-C7-O8-C9 95°; C7-O8-C9-F10 -57°; C7-C13-C14-N15 -175°; C13-C14-N15-H32 -173° | 0.113 |

CN[C@H]1CCC[C@@H](OC(F)(F)F)[C@H](CN)C1:

| conformer | shape | energy above the lowest (eV) |
| --- | --- | --- |
| 1 | C1-N2-C3-C4 159°; C6-C7-O8-C9 -101°; C7-O8-C9-F10 175°; C7-C13-C14-N15 -66°; C13-C14-N15-H32 162° | 0.000 |
| 2 | C1-N2-C3-C4 63°; C6-C7-O8-C9 -99°; C7-O8-C9-F10 -63°; C7-C13-C14-N15 -65°; C13-C14-N15-H32 -54° | 0.039 |
| 3 | C1-N2-C3-C4 63°; C6-C7-O8-C9 -98°; C7-O8-C9-F10 -64°; C7-C13-C14-N15 173°; C13-C14-N15-H32 81° | 0.066 |
| 4 | C1-N2-C3-C4 57°; C6-C7-O8-C9 -102°; C7-O8-C9-F10 -68°; C7-C13-C14-N15 -65°; C13-C14-N15-H32 -87° | 0.088 |
| 5 | C1-N2-C3-C4 172°; C6-C7-O8-C9 -106°; C7-O8-C9-F10 -63°; C7-C13-C14-N15 177°; C13-C14-N15-H32 -169° | 0.109 |

C=C[C@H]1CC[C@H]([N+](=O)[O-])C[C@H](S(C)(=O)=O)CS1:

| conformer | shape | energy above the lowest (eV) |
| --- | --- | --- |
| 1 | C1-C2-C3-C4 -4°; C5-C6-N7-O8 -96°; C10-C11-S12-C13 -64° | 0.000 |
| 2 | C1-C2-C3-C4 120°; C5-C6-N7-O8 86°; C10-C11-S12-C13 62° | 0.010 |
| 3 | C1-C2-C3-C4 112°; C5-C6-N7-O8 86°; C10-C11-S12-C13 67° | 0.034 |
| 4 | C1-C2-C3-C4 -3°; C5-C6-N7-O8 86°; C10-C11-S12-C13 67° | 0.036 |

CO/C=C/c1cccc(C(=O)OC)c1:

| conformer | shape | energy above the lowest (eV) |
| --- | --- | --- |
| 1 | C1-O2-C3-C4 1°; C3-C4-C5-C6 -161°; C8-C9-C10-O11 -179°; C9-C10-O12-C13 180° | 0.000 |
| 2 | C1-O2-C3-C4 0°; C3-C4-C5-C6 6°; C8-C9-C10-O11 179°; C9-C10-O12-C13 -180° | 0.002 |
| 3 | C1-O2-C3-C4 1°; C3-C4-C5-C6 -158°; C8-C9-C10-O11 2°; C9-C10-O12-C13 -180° | 0.004 |
| 4 | C1-O2-C3-C4 -167°; C3-C4-C5-C6 -164°; C8-C9-C10-O11 -179°; C9-C10-O12-C13 -180° | 0.076 |
| 5 | C1-O2-C3-C4 162°; C3-C4-C5-C6 157°; C8-C9-C10-O11 -2°; C9-C10-O12-C13 -180° | 0.088 |

CO/C=C\c1cccc(C(=O)OC)c1:

| conformer | shape | energy above the lowest (eV) |
| --- | --- | --- |
| 1 | C1-O2-C3-C4 -178°; C3-C4-C5-C6 -2°; C8-C9-C10-O11 180°; C9-C10-O12-C13 180° | 0.000 |
| 2 | C1-O2-C3-C4 174°; C3-C4-C5-C6 0°; C8-C9-C10-O11 0°; C9-C10-O12-C13 -180° | 0.004 |
| 3 | C1-O2-C3-C4 177°; C3-C4-C5-C6 -179°; C8-C9-C10-O11 -180°; C9-C10-O12-C13 -180° | 0.009 |
| 4 | C1-O2-C3-C4 -178°; C3-C4-C5-C6 -179°; C8-C9-C10-O11 2°; C9-C10-O12-C13 -180° | 0.009 |

C[C@H](c1ccccc1)[C@@]12CCCC[C@H]1OCNC2:

| conformer | shape | energy above the lowest (eV) |
| --- | --- | --- |
| 1 | C1-C2-C3-C4 -47°; C1-C2-C9-C10 -163°; C2 on C9 axial; C18 on C9 equatorial; O15 on C14 equatorial; C2 on C9 axial; C10 on C9 equatorial; C13 on C14 equatorial | 0.000 |
| 2 | C1-C2-C3-C4 132°; C1-C2-C9-C10 75°; C2 on C9 axial; C18 on C9 equatorial; O15 on C14 equatorial; C2 on C9 axial; C10 on C9 equatorial; C13 on C14 equatorial | 0.127 |
| 3 | C1-C2-C3-C4 -42°; C1-C2-C9-C10 69° | 0.142 |
| 4 | C1-C2-C3-C4 141°; C1-C2-C9-C10 -169° | 0.161 |
| 5 | C1-C2-C3-C4 -54°; C1-C2-C9-C10 -169° | 0.183 |